Proton affinities (computed, gas phase, 298.15 K, from a machine-learned potential, ±2 kJ/mol):

NC1COCC1S(=O)(=O)Nc1nnno1

ion formed: atom, proton affinity (kJ/mol)
[NH3+]C1COCC1S(=O)(=O)Nc1nnno1: N, 924.4
NC1COCC1S(=O)(=O)Nc1[nH+]nno1: N, 877.8
NC1C[OH+]CC1S(=O)(=O)Nc1nnno1: O, 812.2
NC1COCC1S(=O)(=O)Nc1n[nH+]no1: N, 807.6
NC1COCC1S(=O)(=O)Nc1nn[nH+]o1: N, 780.2

NC1COCCC1Br

[NH3+]C1COCCC1Br: N, 918.9
NC1C[OH+]CCC1Br: O, 807.9